**Reaction thermochemistry (computed, gas phase, 298.15 K, ±0.4 to 1 kcal/mol)**

reaction	type	reaction enthalpy (kcal/mol)
C[Si](C)(CCl)N(CC#N)C(=O)O + hydrogen chloride (Cl) = C[Si](C)(C)N(CC#N)C(=O)O + chlorine (ClCl)	reverse of the chlorination of a saturated carbon	25.3
C[Si](C)(C)N(CC(N)=O)C(=O)O = C[Si](C)(C)N(CC#N)C(=O)O + water (O)	reverse of the addition of water to the C≡N bond	22.3
CNC(=O)N(CC#N)[Si](C)(C)C + water (O) = C[Si](C)(C)N(CC#N)C(=O)O + methylamine (CN)	reverse of the condensation of the acid with methylamine	4.5
C[Si](C)(C)NCC#N + O=C(O)O = C[Si](C)(C)N(CC#N)C(=O)O + water (O)	reverse of the hydrolysis of the C(=O)-N bond	-8.2
C[Si](C)(C)N(C(=O)O)C(Cl)C#N + hydrogen chloride (Cl) = C[Si](C)(C)N(CC#N)C(=O)O + chlorine (ClCl)	reverse of the chlorination of a saturated carbon	24.4
COC(=O)N(CC#N)[Si](C)(C)C + water (O) = C[Si](C)(C)N(CC#N)C(=O)O + methanol (CO)	reverse of the esterification with methanol	4.8
acetonitrile (CC#N) + CN(C(=O)O)[Si](C)(C)C = C[Si](C)(C)N(CC#N)C(=O)O + methane (C)	reverse of the exchange of groups with methane	0.1
hydrogen cyanide (C#N) + CCN(C(=O)O)[Si](C)(C)C = C[Si](C)(C)N(CC#N)C(=O)O + methane (C)	reverse of the exchange of groups with methane	-5.7
C=NC(Cl)Br + hydrogen chloride (Cl) = C=NCBr + chlorine (ClCl)	reverse of the chlorination of a saturated carbon	28.0
C=NCN + hydrogen bromide (Br) = C=NCBr + ammonia (N)	reverse of the exchange of bromine for amino	-0.6
CNCBr = C=NCBr + hydrogen ([H][H])	reverse of the hydrogenation of the C=N bond	31.2
C=NCCl + hydrogen bromide (Br) = C=NCBr + hydrogen chloride (Cl)	reverse of the exchange of bromine for chlorine	-2.1
COC(C)(O)c1ccccc1-c1ccccc1 = CC(=O)c1ccccc1-c1ccccc1 + methanol (CO)	reverse of the addition of methanol to the carbonyl group	6.0
CC(O)(C#N)c1ccccc1-c1ccccc1 = CC(=O)c1ccccc1-c1ccccc1 + hydrogen cyanide (C#N)	reverse of the addition of hydrogen cyanide to the carbonyl group	7.7
CC(O)(O)c1ccccc1-c1ccccc1 = CC(=O)c1ccccc1-c1ccccc1 + water (O)	reverse of the hydration of the carbonyl group	1.5
CC(=O)c1ccccc1-c1ccc([N+](=O)[O-])cc1 + water (O) = CC(=O)c1ccccc1-c1ccccc1 + nitric acid (O[N+](=O)[O-])	reverse of the nitration of the aromatic ring with nitric acid	30.0
O=C(CCl)c1ccccc1-c1ccccc1 + hydrogen chloride (Cl) = CC(=O)c1ccccc1-c1ccccc1 + chlorine (ClCl)	reverse of the chlorination of a saturated carbon	25.6
CC(=O)c1ccccc1-c1ccc(Cl)cc1 + hydrogen chloride (Cl) = CC(=O)c1ccccc1-c1ccccc1 + chlorine (ClCl)	reverse of the chlorination of the aromatic ring	29.2
acetaldehyde (CC=O) + Cc1ccccc1-c1ccccc1 = CC(=O)c1ccccc1-c1ccccc1 + methane (C)	reverse of the exchange of groups with methane	-8.7
CN=C(C)c1ccccc1-c1ccccc1 + water (O) = CC(=O)c1ccccc1-c1ccccc1 + methylamine (CN)	reverse of the imine formation with methylamine	1.7
CC1CCC(c2ccccc2[N+](=O)[O-])CC1C1CC1 + water (O) = CC1CCC(c2ccccc2)CC1C1CC1 + nitric acid (O[N+](=O)[O-])	reverse of the nitration of the aromatic ring with nitric acid	28.2
CC1C(Cl)CC(c2ccccc2)CC1C1CC1 + hydrogen chloride (Cl) = CC1CCC(c2ccccc2)CC1C1CC1 + chlorine (ClCl)	reverse of the chlorination of a saturated carbon	30.4
CC(C)C1CC(c2ccccc2)CCC1C = CC1CCC(c2ccccc2)CC1C1CC1 + hydrogen ([H][H])	reverse of the opening of the three-membered ring with hydrogen	35.3
CCCC1CC(c2ccccc2)CCC1C = CC1CCC(c2ccccc2)CC1C1CC1 + hydrogen ([H][H])	reverse of the opening of the three-membered ring with hydrogen	34.7
ClCC1CCC(c2ccccc2)CC1C1CC1 + hydrogen chloride (Cl) = CC1CCC(c2ccccc2)CC1C1CC1 + chlorine (ClCl)	reverse of the chlorination of a saturated carbon	29.5
CC1CCC(c2ccc(Cl)cc2)CC1C1CC1 + hydrogen chloride (Cl) = CC1CCC(c2ccccc2)CC1C1CC1 + chlorine (ClCl)	reverse of the chlorination of the aromatic ring	29.7
CC1CCC(c2ccccc2Cl)CC1C1CC1 + hydrogen chloride (Cl) = CC1CCC(c2ccccc2)CC1C1CC1 + chlorine (ClCl)	reverse of the chlorination of the aromatic ring	29.2
CC1CCC(c2ccc([N+](=O)[O-])cc2)CC1C1CC1 + water (O) = CC1CCC(c2ccccc2)CC1C1CC1 + nitric acid (O[N+](=O)[O-])	reverse of the nitration of the aromatic ring with nitric acid	31.4
NC(=O)C(O)(CS)C(F)(F)F = N#CC(O)(CS)C(F)(F)F + water (O)	reverse of the addition of water to the C≡N bond	26.8
CC(O)(C#N)C(F)(F)F + methanethiol (CS) = N#CC(O)(CS)C(F)(F)F + methane (C)	reverse of the exchange of groups with methane	-0.8
N#CC(=CS)C(F)(F)F + water (O) = N#CC(O)(CS)C(F)(F)F	reverse of the loss of water	-3.6
CC(O)(C#N)CS + fluoroform (FC(F)F) = N#CC(O)(CS)C(F)(F)F + methane (C)	reverse of the exchange of groups with methane	2.9
N#CC(O)(C(S)Cl)C(F)(F)F + hydrogen chloride (Cl) = N#CC(O)(CS)C(F)(F)F + chlorine (ClCl)	reverse of the chlorination of a saturated carbon	23.8
Nc1ccc(-c2occc2Cl)cc1 + hydrogen chloride (Cl) = 2-(4-aminophenyl)furan (Nc1ccc(-c2ccco2)cc1) + chlorine (ClCl)	reverse of the chlorination of the aromatic ring	26.2
Nc1ccc(-c2ccco2)cc1[N+](=O)[O-] + water (O) = 2-(4-aminophenyl)furan (Nc1ccc(-c2ccco2)cc1) + nitric acid (O[N+](=O)[O-])	reverse of the nitration of the aromatic ring with nitric acid	32.2
Nc1ccc(-c2cc(Cl)co2)cc1 + hydrogen chloride (Cl) = 2-(4-aminophenyl)furan (Nc1ccc(-c2ccco2)cc1) + chlorine (ClCl)	reverse of the chlorination of the aromatic ring	26.4
Nc1ccc(-c2ccco2)c([N+](=O)[O-])c1 + water (O) = 2-(4-aminophenyl)furan (Nc1ccc(-c2ccco2)cc1) + nitric acid (O[N+](=O)[O-])	reverse of the nitration of the aromatic ring with nitric acid	25.2